Computed proton affinity by substituent (gas phase, 298.15 K, ±2 kJ/mol)

substituent: molecule, product, proton affinity (kJ/mol)
- bromo: N#CCCSSCBr, N#CCC[SH+]SCBr, 775.7
- H: CSSCCC#N, CS[SH+]CCC#N, 786.7
- methoxy: COCSSCCC#N, COCS[SH+]CCC#N, 789.5
- vinyl: C=CCSSCCC#N, C=CCS[SH+]CCC#N, 795.0
- 4-methylphenyl: Cc1ccc(CSSCCC#N)cc1, Cc1ccc(CS[SH+]CCC#N)cc1, 806.4